## Bonds broken and formed, computed (gas phase, 298.15 K, bond dissociation enthalpies in kJ/mol, ±2 kJ/mol)

CC(C)(C)CC(=O)C=CCC=O + hydrogen bromide (Br) -> O=CCBr + C=CC(=O)CC(C)(C)C: ΔH 38 kJ/mol
  broken: C-C in CC(C)(C)CC(=O)C=CCC=O 391, Br-H in hydrogen bromide (Br) 365
  formed: C-Br in O=CCBr 256, C-H in C=CC(=O)CC(C)(C)C 462

CN(C)CC(=O)CC(O)c1ccc(Cl)cc1 + hydrogen peroxide (OO) -> OCC(O)c1ccc(Cl)cc1 + CN(C)CC(=O)O: ΔH -288 kJ/mol
  broken: C-C in CN(C)CC(=O)CC(O)c1ccc(Cl)cc1 362, O-O in hydrogen peroxide (OO) 210
  formed: C-O in OCC(O)c1ccc(Cl)cc1 407, C-O in CN(C)CC(=O)O 453

CON(C)C(=O)O + hydrogen chloride (Cl) -> chloromethane (CCl) + CONC(=O)O: ΔH 19 kJ/mol
  broken: C-N in CON(C)C(=O)O 304, Cl-H in hydrogen chloride (Cl) 431
  formed: C-Cl in chloromethane (CCl) 350, N-H in CONC(=O)O 366

NC(C(=O)OC[N+](=O)[O-])C(F)(F)F + chloromethane (CCl) -> nitromethane (C[N+](=O)[O-]) + NC(C(=O)OCCl)C(F)(F)F: ΔH -5 kJ/mol
  broken: N-C in NC(C(=O)OC[N+](=O)[O-])C(F)(F)F 242, C-Cl in chloromethane (CCl) 350
  formed: N-C in nitromethane (C[N+](=O)[O-]) 253, C-Cl in NC(C(=O)OCCl)C(F)(F)F 344